Tautomeric equilibria (calculated, gas phase, 298.15 K, from a machine-learned potential, ±2 kJ/mol)

tautomer A	tautomer B	ΔH (A to B) (kJ/mol)	ΔG (A to B) (kJ/mol)	B at equilibrium (%)
O=C(OC[N+](=O)[O-])C(O)CO	O=[N+]([O-])COC(O)=C(O)CO	101	100	<1
O=C(OC[N+](=O)[O-])C(O)CO	O=CC(O)C(O)OC=[N+]([O-])O	112	112	<1
O=C(OC[N+](=O)[O-])C(O)CO	O=C(CO)C(O)OC=[N+]([O-])O	103	105	<1
O=C(OC[N+](=O)[O-])C(O)CO	O=[N+]([O-])COC(O)C(O)=CO	85	85	<1